Conformers, computed (isolated molecules, atoms numbered as in the SMILES, hydrogens last, from a machine-learned potential, ±0.1 kcal/mol):

**CN(C)C(=O)CC(=O)CO**

conformer  shape                                                                                                                        ΔE (kcal/mol)
1          C1-N2-C4-O5 172°; N2-C4-C6-C7 96°; C4-C6-C7-O8 -107°; C6-C7-C9-O10 16°; C7-C9-O10-H21 -63°; hydrogen bond O10-H···O5 1.90 Å  0.00
2          C1-N2-C4-O5 171°; N2-C4-C6-C7 -161°; C4-C6-C7-O8 108°; C6-C7-C9-O10 9°; C7-C9-O10-H21 62°; hydrogen bond O10-H···O5 1.95 Å   1.01
3          C1-N2-C4-O5 -3°; N2-C4-C6-C7 84°; C4-C6-C7-O8 -105°; C6-C7-C9-O10 -174°; C7-C9-O10-H21 -6°; hydrogen bond O10-H···O8 2.05 Å  1.12

**CN(C)C(=O)CC(=O)c1ccc(C(F)(F)F)cc1**

conformer  shape                                                                                           ΔE (kcal/mol)
1          C1-N2-C4-O5 2°; N2-C4-C6-C7 -73°; C4-C6-C7-O8 108°; C6-C7-C9-C10 3°; C11-C12-C13-F14 132°       0.00
2          C1-N2-C4-O5 2°; N2-C4-C6-C7 -71°; C4-C6-C7-O8 110°; C6-C7-C9-C10 -178°; C11-C12-C13-F14 -159°   0.01
3          C1-N2-C4-O5 -3°; N2-C4-C6-C7 73°; C4-C6-C7-O8 -108°; C6-C7-C9-C10 -5°; C11-C12-C13-F14 -47°     0.04
4          C1-N2-C4-O5 -180°; N2-C4-C6-C7 72°; C4-C6-C7-O8 -109°; C6-C7-C9-C10 176°; C11-C12-C13-F14 -35°  0.07

**CN(C)C(=O)CC(=O)c1cccs1**

conformer  shape                                                                      ΔE (kcal/mol)
1          C1-N2-C4-O5 -2°; N2-C4-C6-C7 71°; C4-C6-C7-O8 -113°; C6-C7-C9-C10 -1°      0.00
2          C1-N2-C4-O5 8°; N2-C4-C6-C7 80°; C4-C6-C7-O8 -13°; C6-C7-C9-C10 -2°        2.13
3          C1-N2-C4-O5 168°; N2-C4-C6-C7 77°; C4-C6-C7-O8 -5°; C6-C7-C9-C10 -1°       2.13
4          C1-N2-C4-O5 -176°; N2-C4-C6-C7 76°; C4-C6-C7-O8 -104°; C6-C7-C9-C10 -178°  2.29
5          C1-N2-C4-O5 -179°; N2-C4-C6-C7 75°; C4-C6-C7-O8 -107°; C6-C7-C9-C10 -180°  2.30

**CN(C)C(=O)CC(N)=O**

conformer  shape                                                                                                  ΔE (kcal/mol)
1          C1-N2-C4-O5 171°; N2-C4-C6-C7 93°; C4-C6-C7-N8 59°; C6-C7-N8-H18 -13°                                  0.00
2          C1-N2-C4-O5 5°; N2-C4-C6-C7 167°; C4-C6-C7-N8 21°; C6-C7-N8-H18 -177°; hydrogen bond N8-H···O5 1.88 Å  0.57
3          C1-N2-C4-O5 4°; N2-C4-C6-C7 -180°; C4-C6-C7-N8 -1°; C6-C7-N8-H18 1°; hydrogen bond N8-H···O5 1.86 Å    0.61

**COC(=O)C(=O)CC(=O)B(O)O**

conformer  shape                                                                                                                                                       ΔE (kcal/mol)
1          C1-O2-C3-O4 1°; O2-C3-C5-O6 -19°; C3-C5-C7-C8 -64°; C5-C7-C8-O9 -7°; C7-C8-B10-O11 -179°                                                                    0.00
2          C1-O2-C3-O4 0°; O2-C3-C5-O6 2°; C3-C5-C7-C8 -171°; C5-C7-C8-O9 -116°; C7-C8-B10-O11 -173°                                                                   0.59
3          C1-O2-C3-O4 2°; O2-C3-C5-O6 -161°; C3-C5-C7-C8 63°; C5-C7-C8-O9 3°; C7-C8-B10-O11 -178°                                                                     1.66
4          C1-O2-C3-O4 0°; O2-C3-C5-O6 5°; C3-C5-C7-C8 -116°; C5-C7-C8-O9 123°; C7-C8-B10-O11 -167°; hydrogen bond O11-H···O9 2.26 Å; hydrogen bond O12-H···O6 1.89 Å  1.83
5          C1-O2-C3-O4 0°; O2-C3-C5-O6 -9°; C3-C5-C7-C8 -175°; C5-C7-C8-O9 131°; C7-C8-B10-O11 -39°                                                                    7.13

**COC(=O)C(=O)CC(=O)C#N**

conformer  shape                                                                 ΔE (kcal/mol)
1          C1-O2-C3-O4 -1°; O2-C3-C5-O6 14°; C3-C5-C7-C8 63°; C5-C7-C8-O9 14°    0.00
2          C1-O2-C3-O4 0°; O2-C3-C5-O6 -4°; C3-C5-C7-C8 174°; C5-C7-C8-O9 112°   0.75
3          C1-O2-C3-O4 -1°; O2-C3-C5-O6 -3°; C3-C5-C7-C8 47°; C5-C7-C8-O9 -145°  0.91
4          C1-O2-C3-O4 2°; O2-C3-C5-O6 -164°; C3-C5-C7-C8 62°; C5-C7-C8-O9 6°    1.68